## Bond dissociation enthalpies, computed (gas phase, 298.15 K, machine-learned potential, ±0.03 eV)

### CC(=O)Oc1cccc(NCO)c1

bond	radicals formed	bond dissociation enthalpy (eV)
C-H	CC(=O)Oc1[c]ccc(NCO)c1 + hydrogen atom, [H]	5.015
C-H	CC(=O)Oc1[c]c(NCO)ccc1 + hydrogen atom, [H]	4.931
C-H	CC(=O)Oc1cc[c]c(NCO)c1 + hydrogen atom, [H]	4.906
C-H	CC(=O)Oc1c[c]cc(NCO)c1 + hydrogen atom, [H]	4.893
O-H	CC(=O)Oc1cccc(NC[O])c1 + hydrogen atom, [H]	4.629
C-N	CC(=O)Oc1c[c]ccc1 + [NH]CO	4.400
C-O	CC([O])=O + OCNc1c[c]ccc1	4.334
C-H	[CH2]C(=O)Oc1cccc(NCO)c1 + hydrogen atom, [H]	4.232
C-C	methyl radical, [CH3] + O=[C]Oc1cccc(NCO)c1	4.105
C-H	CC(=O)Oc1cccc(N[CH]O)c1 + hydrogen atom, [H]	4.081
N-H	CC(=O)Oc1cccc([N]CO)c1 + hydrogen atom, [H]	3.912
C-O	[CH2]Nc1cccc(OC(C)=O)c1 + hydroxyl radical, [OH]	3.905
C-O	acetyl radical, C[C]=O + [O]c1cccc(NCO)c1	3.263
C-N	CC(=O)Oc1cccc([NH])c1 + [CH2]O	3.259

### NS(=O)(=O)C1CC2CCCCC2CCO1

bond	radicals formed	bond dissociation enthalpy (eV)
N-H	[NH]S(=O)(=O)C1CC2CCCCC2CCO1 + hydrogen atom, [H]	4.655
C-H	NS(=O)(=O)C1CC2[CH]CCCC2CCO1 + hydrogen atom, [H]	4.304
C-H	NS(=O)(=O)C1CC2CC[CH]CC2CCO1 + hydrogen atom, [H]	4.303
C-H	NS(=O)(=O)C1CC2CCCCC2[CH]CO1 + hydrogen atom, [H]	4.302
C-H	NS(=O)(=O)C1CC2C[CH]CCC2CCO1 + hydrogen atom, [H]	4.299
C-H	NS(=O)(=O)C1CC2CCC[CH]C2CCO1 + hydrogen atom, [H]	4.295
C-H	NS(=O)(=O)C1C[C]2CCCCC2CCO1 + hydrogen atom, [H]	4.290
C-H	NS(=O)(=O)C1[CH]C2CCCCC2CCO1 + hydrogen atom, [H]	4.267
C-H	NS(=O)(=O)C1CC2CCCC[C]2CCO1 + hydrogen atom, [H]	4.243
C-H	NS(=O)(=O)C1CC2CCCCC2C[CH]O1 + hydrogen atom, [H]	4.221
C-H	NS(=O)(=O)[C]1CC2CCCCC2CCO1 + hydrogen atom, [H]	4.087
N-S	amino radical, [NH2] + O=[S](=O)C1CC2CCCCC2CCO1	3.267
C-S	N[S](=O)=O + [CH]1CC2CCCCC2CCO1	3.062